## Calculated conformers of C=CCCC(=O)OC(=O)CC(N)=O (isolated molecules, atoms numbered as in the SMILES, hydrogens last, from a machine-learned potential, ±0.4 kJ/mol)

conformer,shape,ΔE (kJ/mol)
1,C1-C2-C3-C4 118°; C2-C3-C4-C5 177°; C3-C4-C5-O6 -6°; C4-C5-O7-C8 150°; C5-O7-C8-O9 -27°; hydrogen bond N12-H···O9 2.00 Å,0.0
2,C1-C2-C3-C4 -118°; C2-C3-C4-C5 -175°; C3-C4-C5-O6 6°; C4-C5-O7-C8 -153°; C5-O7-C8-O9 -163°,1.7
3,C1-C2-C3-C4 113°; C2-C3-C4-C5 -60°; C3-C4-C5-O6 128°; C4-C5-O7-C8 -161°; C5-O7-C8-O9 -160°,3.1
4,C1-C2-C3-C4 116°; C2-C3-C4-C5 178°; C3-C4-C5-O6 103°; C4-C5-O7-C8 168°; C5-O7-C8-O9 134°; hydrogen bond N12-H···O9 2.05 Å,4.2
5,C1-C2-C3-C4 -118°; C2-C3-C4-C5 -177°; C3-C4-C5-O6 99°; C4-C5-O7-C8 167°; C5-O7-C8-O9 136°; hydrogen bond N12-H···O9 2.03 Å,4.4